**Computed dissociation curves (isolated molecules, molecules kept rigid in the shapes that they have in contact, zero with the same shapes far apart, ±0.004 eV)**

N#C[C@@H](Cl)CO and CS, H···S

| distance (Å) | energy (eV) |
| --- | --- |
| 1.93 | -0.197 |
| 2.13 | -0.327 |
| 2.33 | -0.356 |
| 2.53 | -0.339 |
| 2.73 | -0.303 |
| 3.03 | -0.242 |
| 3.33 | -0.187 |
| 3.83 | -0.120 |
| 4.33 | -0.077 |
| 5.33 | -0.034 |
| 6.33 | -0.016 |
| 8.33 | -0.006 |

N and O=S=O, N···S

| distance (Å) | energy (eV) |
| --- | --- |
| 2.36 | -0.165 |
| 2.56 | -0.233 |
| 2.76 | -0.249 |
| 2.96 | -0.237 |
| 3.16 | -0.212 |
| 3.46 | -0.167 |
| 3.76 | -0.126 |
| 4.26 | -0.077 |
| 4.76 | -0.049 |
| 5.76 | -0.021 |
| 6.76 | -0.010 |
| 8.76 | -0.004 |

N#CCC(=O)S and OC=O, N···H

| distance (Å) | energy (eV) |
| --- | --- |
| 1.53 | -0.255 |
| 1.73 | -0.467 |
| 1.93 | -0.514 |
| 2.13 | -0.488 |
| 2.33 | -0.434 |
| 2.63 | -0.343 |
| 2.93 | -0.263 |
| 3.43 | -0.169 |
| 3.93 | -0.111 |
| 4.93 | -0.052 |
| 5.93 | -0.027 |
| 7.93 | -0.011 |